## Bond lengths and angles of NCc1cc2cccc(O)c2[nH]1 (calculated, gas phase, atoms numbered as in the SMILES, hydrogens last)

bond: length (Å)
N1-C2: 1.464
C2-C3: 1.491
C3:C4: 1.370
C4:C5: 1.434
C5:C6: 1.405
C6:C7: 1.381
C7:C8: 1.410
C8:C9: 1.380
C9-O10: 1.368
C9:C11: 1.394
C11:N12: 1.370
N12:C3: 1.374
C11:C5: 1.408

angle: value (degrees)
N1-C2-C3: 109.9
C2-C3-C4: 130.9
C2-C3-N12: 119.7
C4-C3-N12: 109.4
C3-C4-C5: 107.3
C4-C5-C6: 134.6
C4-C5-C11: 106.1
C6-C5-C11: 119.3
C5-C6-C7: 118.4
C6-C7-C8: 121.7
C7-C8-C9: 120.5
C8-C9-O10: 124.8
C8-C9-C11: 118.0
O10-C9-C11: 117.2